# Conformers, computed (gas phase, atoms numbered as in the SMILES, hydrogens last, machine-learned potential, ±0.4 kJ/mol)

## CC[C@H]1CC[C@@H]2N(CCO)CC[C@@]12C

conformer: shape | energy above the lowest (kJ/mol)
1: C1-C2-C3-C4 66°; C6-N7-C8-C9 -168°; N7-C8-C9-O10 54°; C8-C9-O10-H30 -35°; hydrogen bond O10-H···N7 2.20 Å | 0.0
2: C1-C2-C3-C4 164°; C6-N7-C8-C9 -166°; N7-C8-C9-O10 55°; C8-C9-O10-H30 -36°; hydrogen bond O10-H···N7 2.21 Å | 0.8
3: C1-C2-C3-C4 67°; C6-N7-C8-C9 -79°; N7-C8-C9-O10 -53°; C8-C9-O10-H30 36°; hydrogen bond O10-H···N7 2.20 Å | 1.5
4: C1-C2-C3-C4 -57°; C6-N7-C8-C9 -169°; N7-C8-C9-O10 54°; C8-C9-O10-H30 -34°; hydrogen bond O10-H···N7 2.20 Å | 9.8
5: C1-C2-C3-C4 67°; C6-N7-C8-C9 -161°; N7-C8-C9-O10 -67°; C8-C9-O10-H30 70° | 13.6

## CO[C@H]1[C@H](F)CC[C@H]1C(F)(F)O[C@H](C)CO

1: C1-O2-C3-C4 83°; C7-C8-C9-F10 -66°; C8-C9-O12-C13 -173°; C9-O12-C13-C14 -115°; O12-C13-C15-O16 -62°; hydrogen bond O16-H···O2 2.10 Å | 0.0
2: C1-O2-C3-C4 67°; C7-C8-C9-F10 68°; C8-C9-O12-C13 -168°; C9-O12-C13-C14 -144°; O12-C13-C15-O16 50°; hydrogen bond O16-H···O2 1.99 Å | 4.9
3: C1-O2-C3-C4 89°; C7-C8-C9-F10 166°; C8-C9-O12-C13 -179°; C9-O12-C13-C14 -129°; O12-C13-C15-O16 60° | 13.2
4: C1-O2-C3-C4 89°; C7-C8-C9-F10 -69°; C8-C9-O12-C13 -176°; C9-O12-C13-C14 -134°; O12-C13-C15-O16 -178° | 14.8
5: C1-O2-C3-C4 88°; C7-C8-C9-F10 -67°; C8-C9-O12-C13 -163°; C9-O12-C13-C14 -64°; O12-C13-C15-O16 63° | 16.0